Calculated positions (Å) and forces (eV/Å, ±0.009), distorted molecules. Atoms in the order of the SMILES, hydrogens last

C=C[C@@H](OC/C=C/OC(C)=O)C(=C)C

Energy above the relaxed shape: 0.517 eV

Positions:
C1 -2.061 1.896 -2.608
C2 -1.588 0.743 -3.073
C3 -0.572 -0.110 -2.372
O4 -0.170 0.545 -1.184
C5 0.931 -0.095 -0.561
C6 1.366 0.739 0.590
C7 1.358 0.262 1.829
O8 1.786 1.056 2.872
C9 1.767 0.505 4.118
C10 2.234 1.506 5.129
O11 1.415 -0.618 4.343
C12 -1.099 -1.573 -2.140
C13 -0.683 -2.552 -2.753
C14 -2.210 -1.559 -1.048
H15 -2.796 2.455 -3.168
H16 -1.716 2.298 -1.667
H17 -1.939 0.341 -4.016
H18 0.299 -0.229 -3.032
H19 1.744 -0.200 -1.291
H20 0.659 -1.100 -0.224
H21 1.690 1.754 0.399
H22 1.040 -0.731 2.108
H23 2.314 1.028 6.097
H24 1.518 2.325 5.177
H25 3.192 1.921 4.825
H26 0.109 -2.459 -3.484
H27 -1.098 -3.538 -2.589
H28 -3.034 -0.892 -1.302
H29 -1.829 -1.228 -0.081
H30 -2.591 -2.573 -0.948

Forces:
C1 -0.019 0.029 -0.009
C2 0.018 -0.233 0.114
C3 0.176 -0.889 -0.292
O4 -0.152 -0.344 -0.105
C5 -0.012 0.011 -0.022
C6 0.008 0.011 0.020
C7 -0.003 -0.038 0.014
O8 0.003 0.026 -0.008
C9 0.005 0.022 -0.010
C10 -0.001 0.000 -0.027
O11 -0.005 -0.027 0.014
C12 -3.621 8.235 5.297
C13 2.519 -6.034 -3.761
C14 0.714 -0.656 -0.827
H15 0.021 -0.004 0.008
H16 -0.008 -0.003 0.002
H17 -0.016 0.001 -0.033
H18 0.098 0.155 -0.050
H19 -0.004 0.004 -0.004
H20 -0.006 -0.004 -0.005
H21 0.000 -0.003 -0.005
H22 0.004 0.018 -0.003
H23 -0.001 -0.012 0.022
H24 -0.003 0.008 -0.001
H25 -0.001 -0.004 0.000
H26 0.039 -0.128 -0.077
H27 0.084 -0.090 -0.076
H28 0.146 -0.017 -0.177
H29 0.155 -0.022 -0.140
H30 -0.138 -0.015 0.138

N[C@@H](Br)CCC(F)F

Energy above the relaxed shape: 0.218 eV

Positions:
N1 -1.377 -1.710 -0.266
C2 -0.123 -1.517 0.327
Br3 1.108 -3.128 -0.115
C4 0.603 -0.255 -0.173
C5 -0.251 0.973 0.316
C6 0.460 2.236 -0.080
F7 1.674 2.329 0.465
F8 0.596 2.338 -1.443
H9 -1.895 -2.546 0.071
H10 -1.320 -1.719 -1.276
H11 -0.171 -1.624 1.391
H12 0.643 -0.270 -1.221
H13 1.602 -0.246 0.242
H14 -0.325 0.976 1.430
H15 -1.229 0.943 -0.119
H16 -0.057 3.142 0.261

Forces:
N1 -0.770 -0.510 0.350
C2 0.572 -0.421 -1.090
Br3 0.026 0.246 0.108
C4 -1.708 -0.226 2.385
C5 1.864 -0.623 0.357
C6 -1.295 1.227 -0.061
F7 1.063 -0.408 0.181
F8 0.036 -0.278 0.373
H9 0.791 0.999 -0.413
H10 -0.071 -0.081 0.097
H11 -0.011 0.188 0.464
H12 0.150 -0.027 -1.476
H13 0.111 0.153 0.005
H14 -0.043 -0.057 -0.842
H15 -0.498 0.039 -0.156
H16 -0.216 -0.220 -0.284

C=C[C@@H](O/C=C\C(C)=O)C(C)=O

Energy above the relaxed shape: 1.511 eV

Positions:
C1 -0.953 0.227 2.881
C2 -1.969 -0.264 2.075
C3 -1.782 -0.244 0.627
O4 -0.514 0.338 0.290
C5 -0.397 0.777 -1.040
C6 0.753 1.182 -1.611
C7 1.954 1.273 -0.863
C8 3.124 1.809 -1.657
O9 2.107 0.943 0.296
C10 -1.694 -1.770 0.141
C11 -0.441 -2.425 0.025
O12 -2.822 -2.363 -0.074
H13 -1.163 0.122 3.880
H14 -0.051 0.536 2.477
H15 -2.891 -0.642 2.367
H16 -2.565 0.203 0.056
H17 -1.285 0.548 -1.639
H18 0.696 1.439 -2.582
H19 3.353 1.139 -2.467
H20 2.927 2.882 -2.047
H21 3.998 1.889 -1.069
H22 -0.587 -3.521 -0.112
H23 0.117 -2.046 -0.880
H24 0.181 -2.246 0.762

Forces:
C1 -3.804 -2.071 -2.292
C2 3.533 2.122 0.638
C3 1.710 -2.253 -1.809
O4 0.090 1.332 -1.827
C5 -0.744 -1.835 1.482
C6 -2.032 -1.054 3.214
C7 2.286 0.682 0.102
C8 -0.581 1.931 -0.636
O9 -0.281 -0.151 0.340
C10 -6.762 -0.014 -0.016
C11 -0.292 -2.474 -4.908
O12 4.085 2.147 0.702
H13 0.142 0.179 2.361
H14 1.413 0.669 -0.482
H15 -1.289 -0.561 0.961
H16 -0.734 0.401 -0.230
H17 0.146 0.511 0.159
H18 0.048 0.840 -3.059
H19 -0.092 -0.082 -0.638
H20 0.045 -1.849 0.333
H21 0.770 -0.067 0.880
H22 0.029 0.895 0.118
H23 -0.650 -0.288 0.671
H24 2.961 0.990 3.934

O=C(O)C[C@@H](CO)C1CC1

Energy above the relaxed shape: 4.714 eV

Positions:
O1 -1.335 -0.869 -2.249
C2 -0.533 -0.041 -2.444
O3 0.118 0.548 -3.569
C4 0.329 0.661 -1.221
C5 0.003 -0.269 0.150
C6 0.757 -1.464 0.214
O7 0.830 -2.285 -0.878
C8 0.463 0.649 1.308
C9 -0.476 1.581 1.814
C10 -0.264 0.272 2.610
H11 -0.519 0.317 -4.251
H12 1.225 0.610 -1.348
H13 -0.056 1.597 -1.080
H14 -0.992 -0.510 0.167
H15 1.937 -1.231 0.340
H16 0.287 -2.053 0.920
H17 -0.132 -2.368 -1.303
H18 1.376 0.823 1.385
H19 -0.185 2.458 2.274
H20 -1.294 1.677 1.365
H21 -1.118 -0.238 2.578
H22 0.247 0.467 3.591

Forces:
O1 -1.819 -1.046 -1.692
C2 6.262 4.076 2.926
O3 -3.001 -1.833 0.792
C4 -11.865 -5.215 2.111
C5 2.626 6.119 -2.191
C6 4.958 -0.776 -0.271
O7 -3.361 -1.293 -4.116
C8 -8.051 -4.571 -0.772
C9 4.352 -0.601 3.805
C10 3.647 4.119 0.792
H11 0.304 0.055 -1.102
H12 10.237 -0.337 -2.022
H13 -0.783 2.444 0.363
H14 -2.706 0.006 0.215
H15 -2.686 -0.482 0.680
H16 -0.049 -1.037 2.702
H17 3.136 0.198 1.386
H18 7.963 1.342 0.446
H19 0.931 1.562 0.785
H20 -6.713 0.565 -3.634
H21 -2.722 -2.688 -0.005
H22 -0.659 -0.604 -1.197

CC(=[N+]=[N-])C1CC1

Energy above the relaxed shape: 1.031 eV

Positions:
C1 -0.168 -2.040 -0.158
C2 0.509 -0.710 -0.027
N3 1.722 -0.578 -0.462
N4 2.785 -0.437 -0.867
C5 -0.118 0.446 0.650
C6 0.159 1.838 0.160
C7 -1.190 1.225 -0.076
H8 -1.097 -1.944 -0.722
H9 0.471 -2.754 -0.672
H10 -0.418 -2.450 0.822
H11 -0.266 0.340 1.720
H12 0.819 1.941 -0.689
H13 0.241 2.619 0.900
H14 -1.494 0.816 -1.383
H15 -2.025 1.592 0.501

Forces:
C1 -0.018 0.043 -0.003
C2 0.021 -0.049 0.041
N3 0.056 0.026 -0.021
N4 -0.040 -0.009 0.014
C5 -0.071 -0.084 -0.186
C6 -0.052 -0.024 -0.205
C7 -0.719 -1.225 -3.804
H8 0.000 0.012 0.005
H9 0.009 -0.009 -0.004
H10 0.008 -0.006 0.001
H11 -0.050 -0.020 -0.016
H12 0.019 -0.006 0.028
H13 -0.032 0.034 -0.014
H14 0.984 1.380 4.412
H15 -0.114 -0.062 -0.247

O=[N+]([O-])c1ccc(/C(CO)=N\O)cc1

Energy above the relaxed shape: 0.260 eV

Positions:
O1 -0.770 2.299 -3.825
N2 0.243 2.231 -3.133
O3 1.285 2.829 -3.374
C4 0.233 1.394 -1.929
C5 -0.935 0.642 -1.673
C6 -0.955 -0.109 -0.515
C7 0.117 -0.191 0.349
C8 0.058 -1.099 1.465
C9 -0.689 -2.403 1.374
O10 -2.087 -2.133 1.491
N11 0.571 -0.878 2.675
O12 1.188 0.325 2.793
C13 1.289 0.557 0.033
C14 1.315 1.355 -1.109
H15 -1.802 0.783 -2.303
H16 -1.872 -0.627 -0.330
H17 -0.336 -3.078 2.149
H18 -0.555 -2.852 0.388
H19 -2.247 -1.845 2.406
H20 1.466 0.286 3.704
H21 2.116 0.509 0.686
H22 2.197 1.900 -1.362

Forces:
O1 0.348 -0.196 0.434
N2 0.161 0.361 -0.308
O3 -0.106 -0.036 -0.033
C4 -2.130 -0.680 -0.706
C5 1.035 1.287 0.036
C6 -1.011 -0.077 -0.928
C7 1.475 0.990 -0.808
C8 1.155 -0.171 3.079
C9 -0.305 0.545 -0.251
O10 -0.126 -0.158 0.647
N11 -1.385 -1.568 -2.398
O12 0.311 0.744 0.035
C13 -1.644 -0.332 -0.350
C14 0.862 -0.439 0.853
H15 0.140 -0.257 0.004
H16 -0.201 -0.401 0.413
H17 0.017 -0.061 0.048
H18 0.011 0.010 0.185
H19 0.114 -0.167 -0.614
H20 0.220 0.288 0.360
H21 0.743 0.010 0.397
H22 0.316 0.304 -0.092